Bonds broken and formed, computed (gas phase, 298.15 K, bond dissociation enthalpies in kJ/mol, ±2 kJ/mol):

CS(=O)(=O)COCC=O + hydrogen chloride (Cl) -> CS(=O)(=O)COC(Cl)C=O + hydrogen ([H][H])
Broken: C-H in CS(=O)(=O)COCC=O 361.7, Cl-H in hydrogen chloride (Cl) 431.1
Formed: C-Cl in CS(=O)(=O)COC(Cl)C=O 295.6, H-H in hydrogen ([H][H]) 435.4
ΔH = 792.8 - 731.0 = 61.8 kJ/mol

CS(=O)(=O)COCCO + water (O) -> CS(=O)(=O)COCC(O)O + hydrogen ([H][H])
Broken: C-H in CS(=O)(=O)COCCO 387.5, O-H in water (O) 496.4
Formed: C-O in CS(=O)(=O)COCC(O)O 403.8, H-H in hydrogen ([H][H]) 435.4
ΔH = 883.9 - 839.2 = 44.7 kJ/mol